# Computed bond dissociation enthalpies (isolated molecules, 298.15 K, some bonds left out, ±0.02 eV)

## NC(=O)n1cc(Br)nn1

bond,radicals formed,bond dissociation enthalpy (eV)
C-N,[NH2] (amino radical) + O=[C]n1cc(Br)nn1,4.714
C-N,N[C]=O + BrC1=C[N]N=N1,4.091
C-Br,NC(=O)n1c[c]nn1 + [Br] (bromine atom),3.715
C-H,NC(=O)n1[c]c(Br)nn1 + [H] (hydrogen atom),5.396

## CC(=O)ON1CCCCC1=O

bond,radicals formed,bond dissociation enthalpy (eV)
C-C,[CH3] (methyl radical) + O=[C]ON1CCCCC1=O,4.146
C-O,C[C]=O (acetyl radical) + [O]N1CCCCC1=O,3.144
N-O,CC([O])=O + O=C1CCCC[N]1,2.627
C-H,[CH2]C(=O)ON1CCCCC1=O + [H] (hydrogen atom),4.297
C-H,CC(=O)ON1[CH]CCCC1=O + [H] (hydrogen atom),4.066
C-H,CC(=O)ON1C[CH]CCC1=O + [H] (hydrogen atom),4.344
C-H,CC(=O)ON1CC[CH]CC1=O + [H] (hydrogen atom),4.319
C-H,CC(=O)ON1CCC[CH]C1=O + [H] (hydrogen atom),4.089

## C=Cc1cocc1C(=O)OC

bond,radicals formed,bond dissociation enthalpy (eV)
C-C,[CH]=C (vinyl radical) + COC(=O)c1[c]coc1,5.357
C-C,C=Cc1[c]coc1 + CO[C]=O,4.915
C-O,C=Cc1cocc1[C]=O + C[O] (methoxy radical),4.325
C-O,C=Cc1cocc1C([O])=O + [CH3] (methyl radical),3.841
C-H,[CH]=Cc1cocc1C(=O)OC + [H] (hydrogen atom),4.817
C-H,C=[C]c1cocc1C(=O)OC + [H] (hydrogen atom),4.566
C-H,C=Cc1[c]occ1C(=O)OC + [H] (hydrogen atom),5.213
C-H,C=Cc1co[c]c1C(=O)OC + [H] (hydrogen atom),5.230
C-H,[CH2]OC(=O)c1cocc1C=C + [H] (hydrogen atom),4.301